Conformers (computed, gas phase, atoms numbered as in the SMILES, hydrogens last, ±0.4 kJ/mol):

**C#C[C@@H](N(C[N+](=O)[O-])[C@@]1(C)N[C@H]1C(=C)SC)P(C)C**

| conformer | shape | ΔE (kJ/mol) |
| --- | --- | --- |
| 1 | C2-C3-N4-C5 76°; C3-N4-C5-N6 -76°; N4-C5-N6-O7 140°; C3-N4-C9-C10 63°; N11-C12-C13-C14 -11° | 0.00 |
| 2 | C2-C3-N4-C5 -169°; C3-N4-C5-N6 75°; N4-C5-N6-O7 -53°; C3-N4-C9-C10 -64°; N11-C12-C13-C14 -3° | 0.85 |
| 3 | C2-C3-N4-C5 -37°; C3-N4-C5-N6 93°; N4-C5-N6-O7 6°; C3-N4-C9-C10 45°; N11-C12-C13-C14 4° | 10.75 |
| 4 | C2-C3-N4-C5 110°; C3-N4-C5-N6 -87°; N4-C5-N6-O7 -175°; C3-N4-C9-C10 -83°; N11-C12-C13-C14 -19° | 11.69 |
| 5 | C2-C3-N4-C5 -122°; C3-N4-C5-N6 73°; N4-C5-N6-O7 155°; C3-N4-C9-C10 -89°; N11-C12-C13-C14 -20° | 12.85 |

**C#C[C@@H](N(C[N+](=O)[O-])[C@]1(C)N[C@@H]1C(=C)SC)P(C)C**

| conformer | shape | ΔE (kJ/mol) |
| --- | --- | --- |
| 1 | C2-C3-N4-C5 46°; C3-N4-C5-N6 93°; N4-C5-N6-O7 14°; C3-N4-C9-C10 -72°; N11-C12-C13-C14 8° | 0.00 |
| 2 | C2-C3-N4-C5 57°; C3-N4-C5-N6 98°; N4-C5-N6-O7 11°; C3-N4-C9-C10 -75°; N11-C12-C13-C14 10° | 2.45 |
| 3 | C2-C3-N4-C5 51°; C3-N4-C5-N6 102°; N4-C5-N6-O7 -4°; C3-N4-C9-C10 68°; N11-C12-C13-C14 21° | 4.78 |
| 4 | C2-C3-N4-C5 59°; C3-N4-C5-N6 97°; N4-C5-N6-O7 -169°; C3-N4-C9-C10 -74°; N11-C12-C13-C14 7° | 13.94 |
| 5 | C2-C3-N4-C5 57°; C3-N4-C5-N6 -85°; N4-C5-N6-O7 -23°; C3-N4-C9-C10 59°; N11-C12-C13-C14 3° | 15.26 |

**C#C[C@@H](N(C[N+](=O)[O-])[C@]1(C)N[C@H]1C(=C)SC)P(C)C**

| conformer | shape | ΔE (kJ/mol) |
| --- | --- | --- |
| 1 | C2-C3-N4-C5 -27°; C3-N4-C5-N6 -66°; N4-C5-N6-O7 -169°; C3-N4-C9-C10 -102°; N11-C12-C13-C14 -28° | 0.00 |
| 2 | C2-C3-N4-C5 35°; C3-N4-C5-N6 -90°; N4-C5-N6-O7 163°; C3-N4-C9-C10 -94°; N11-C12-C13-C14 -16°; hydrogen bond N11-H···O8 2.14 Å | 1.22 |
| 3 | C2-C3-N4-C5 57°; C3-N4-C5-N6 -77°; N4-C5-N6-O7 154°; C3-N4-C9-C10 60°; N11-C12-C13-C14 -17° | 5.23 |
| 4 | C2-C3-N4-C5 -82°; C3-N4-C5-N6 -97°; N4-C5-N6-O7 -177°; C3-N4-C9-C10 -56°; N11-C12-C13-C14 149° | 9.81 |

**C#C[C@@](N)(C(=O)OC)c1cccc(OC2CCCCC2)n1**

| conformer | shape | ΔE (kJ/mol) |
| --- | --- | --- |
| 1 | C2-C3-N4-H23 -179°; C2-C3-C5-O6 63°; C3-C5-O7-C8 -179°; C2-C3-C9-C10 8°; C12-C13-O14-C15 -174°; O14 on C15 equatorial | 0.00 |
| 2 | C2-C3-N4-H23 168°; C2-C3-C5-O6 2°; C3-C5-O7-C8 179°; C2-C3-C9-C10 94°; C12-C13-O14-C15 176°; O14 on C15 equatorial | 0.26 |
| 3 | C2-C3-N4-H23 168°; C2-C3-C5-O6 3°; C3-C5-O7-C8 179°; C2-C3-C9-C10 95°; C12-C13-O14-C15 176°; O14 on C15 equatorial | 11.52 |
| 4 | C2-C3-N4-H23 180°; C2-C3-C5-O6 64°; C3-C5-O7-C8 -180°; C2-C3-C9-C10 9°; C12-C13-O14-C15 -174°; O14 on C15 equatorial | 13.22 |

**C#C[C@@](N)(F)[C@@H](N)[C@@](C)(COC(F)(F)F)c1cnn[nH]1**

| conformer | shape | ΔE (kJ/mol) |
| --- | --- | --- |
| 1 | C2-C3-N4-H22 174°; C2-C3-C6-N7 -51°; C3-C6-N7-H25 61°; C3-C6-C8-C9 76°; C6-C8-C10-O11 -172° | 0.00 |
| 2 | C2-C3-N4-H22 173°; C2-C3-C6-N7 -71°; C3-C6-N7-H25 61°; C3-C6-C8-C9 -85°; C6-C8-C10-O11 179°; hydrogen bond N20-H···N7 2.20 Å | 3.90 |
| 3 | C2-C3-N4-H22 -91°; C2-C3-C6-N7 50°; C3-C6-N7-H25 -168°; C3-C6-C8-C9 49°; C6-C8-C10-O11 64°; hydrogen bond N7-H···O11 2.10 Å; hydrogen bond N20-H···N7 2.12 Å | 11.07 |
| 4 | C2-C3-N4-H22 39°; C2-C3-C6-N7 60°; C3-C6-N7-H25 -65°; C3-C6-C8-C9 -76°; C6-C8-C10-O11 173° | 16.95 |
| 5 | C2-C3-N4-H22 175°; C2-C3-C6-N7 -51°; C3-C6-N7-H25 71°; C3-C6-C8-C9 -56°; C6-C8-C10-O11 44° | 19.96 |

**C#C[C@@](N)(F)[C@H](N)[C@@](C)(COC(F)(F)F)c1cnn[nH]1**

| conformer | shape | ΔE (kJ/mol) |
| --- | --- | --- |
| 1 | C2-C3-N4-H22 -178°; C2-C3-C6-N7 -179°; C3-C6-N7-H25 166°; C3-C6-C8-C9 56°; C6-C8-C10-O11 50° | 0.00 |
| 2 | C2-C3-N4-H22 167°; C2-C3-C6-N7 55°; C3-C6-N7-H25 53°; C3-C6-C8-C9 -37°; C6-C8-C10-O11 -69°; hydrogen bond N20-H···N7 2.18 Å | 4.92 |
| 3 | C2-C3-N4-H22 168°; C2-C3-C6-N7 67°; C3-C6-N7-H25 46°; C3-C6-C8-C9 -161°; C6-C8-C10-O11 80°; hydrogen bond N20-H···O11 2.08 Å | 6.41 |
| 4 | C2-C3-N4-H22 41°; C2-C3-C6-N7 -49°; C3-C6-N7-H25 -63°; C3-C6-C8-C9 -159°; C6-C8-C10-O11 77°; hydrogen bond N4-H···O11 1.99 Å | 9.98 |
| 5 | C2-C3-N4-H22 54°; C2-C3-C6-N7 -57°; C3-C6-N7-H25 67°; C3-C6-C8-C9 56°; C6-C8-C10-O11 170° | 11.18 |